Electron affinities of radicals (computed, isolated molecules, 298.15 K, machine-learned potential, ±0.6 kcal/mol)

radical: anion, electron affinity (kcal/mol)
[CH2]C(=O)c1cc2ccc(F)cc2o1: [CH2-]C(=O)c1cc2ccc(F)cc2o1, 54.6